Geometry, computed (isolated molecules, Å, at the energy minimum)

11
C3H2BrN3O2
O -0.106 2.121 1.996
O 0.080 0.102 2.786
N -0.144 1.142 -0.570
C 0.109 -0.965 0.246
C -0.017 0.362 0.540
N -0.016 0.915 1.872
Br -0.214 0.682 -3.356
H 0.227 -1.832 0.867
N 0.057 -1.000 -1.121
H 0.119 -1.812 -1.710
C -0.096 0.285 -1.549

Structure: O=[N+]([O-])c1c[nH]c(Br)n1

15
C4H5N3O3
N -0.186 -1.070 -0.161
H 1.475 -2.077 0.784
C -0.496 0.248 -0.286
C 1.307 0.148 0.790
O 2.641 1.779 1.675
H -1.436 1.341 -1.838
O -2.391 -0.469 -1.444
H -0.744 -1.820 -0.529
H -3.186 -0.212 -1.911
H -2.342 1.284 -0.318
C -1.723 0.702 -1.001
N 2.475 0.585 1.510
O 3.225 -0.302 1.909
N 0.395 1.021 0.284
C 0.986 -1.156 0.537

Structure: O=[N+]([O-])c1c[nH]c(CO)n1

11
C3H2ClN3O2
H -1.182 0.579 1.546
O -0.139 2.758 0.277
N -0.532 -1.268 0.629
H -0.990 -1.968 1.185
N 0.744 -0.412 -0.974
C 0.188 0.573 -0.215
O 1.174 2.267 -1.388
C 0.286 -1.503 -0.434
Cl 0.622 -3.087 -0.940
N 0.434 1.970 -0.471
C -0.606 0.091 0.784

Structure: O=[N+]([O-])c1c[nH]c(Cl)n1

12
C3H3N3O3
N 0.513 0.613 2.075
N 0.653 0.807 -0.370
O 1.255 1.571 2.194
H -1.229 -1.523 1.077
C 0.103 0.141 -1.343
N -0.709 -0.861 -0.922
O 0.028 -0.036 2.998
C -0.681 -0.843 0.456
H 0.869 1.087 -2.748
C 0.159 0.188 0.747
O 0.262 0.346 -2.651
H -1.223 -1.489 -1.512

Structure: O=[N+]([O-])c1c[nH]c(O)n1

12
C3H3N3O2S
N 0.801 -0.276 2.080
N -0.368 0.928 0.288
H 0.956 -2.074 -0.232
O 1.421 -1.302 2.347
C 0.316 -0.166 0.728
N -0.142 -0.570 -1.333
C 0.478 -1.114 -0.238
H -0.221 -0.995 -2.240
H -1.689 2.620 -1.187
O 0.568 0.635 2.852
S -1.490 1.663 -2.098
C -0.630 0.651 -0.965

Structure: O=[N+]([O-])c1c[nH]c(S)n1

13
C3H2N4O4
N 1.403 1.680 1.186
O -2.334 -1.959 -1.234
N -0.684 0.532 0.613
C -0.930 -0.493 -0.239
H 2.174 -0.155 -0.599
C 0.600 0.702 0.490
C 0.201 -0.942 -0.876
N -2.255 -1.034 -0.433
O 0.850 2.423 1.966
O 2.601 1.659 0.911
O -3.172 -0.545 0.195
N 1.190 -0.147 -0.385
H 0.357 -1.722 -1.595

Structure: O=[N+]([O-])c1c[nH]c([N+](=O)[O-])n1